Calculated proton affinities (isolated molecules, 298.15 K, from a machine-learned potential, ±0.03 eV)

**C=CCNS(=O)(=O)c1cccc(C#N)c1**

ion formed: atom, proton affinity (eV)
- C=CCNS(=O)(=[OH+])c1cccc(C#N)c1: O, 8.320
- C=CCNS(=O)(=O)c1cccc(C#[NH+])c1: N, 8.250

**C=CCNS(=O)(=O)c1cccc(C(=O)O)c1**

- C=CCNS(=O)(=[OH+])c1cccc(C(=O)O)c1: O, 8.556
- C=CCNS(=O)(=O)c1cccc(C(O)=[OH+])c1: O, 8.473

**C=CCNS(=O)(=O)c1cccc(C(C)(C)C)c1**

- C=CCNS(=O)(=[OH+])c1cccc(C(C)(C)C)c1: O, 8.755

**C=CCNS(=O)(=O)c1cccc(C(C)=O)c1**

- C=CCNS(=O)(=O)c1cccc(C(C)=[OH+])c1: O, 8.664
- C=CCNS(=O)(=[OH+])c1cccc(C(C)=O)c1: O, 8.600

**C=CCNS(=O)(=O)c1cccc(C(N)=O)c1**

- C=CCNS(=O)(=O)c1cccc(C(N)=[OH+])c1: O, 9.158
- C=CCNS(=O)(=[OH+])c1cccc(C(N)=O)c1: O, 8.616

**C=CCNS(=O)(=O)c1cccc(C2CC2)c1**

- C=CCNS(=O)(=[OH+])c1cccc(C2CC2)c1: O, 8.733

**C=CCNS(=O)(=O)c1cccc(CC)c1**

- C=CCNS(=O)(=[OH+])c1cccc(CC)c1: O, 8.703

**C=CCNS(=O)(=O)c1cccc(CN)c1**

- C=CCNS(=O)(=O)c1cccc(C[NH3+])c1: N, 9.439
- C=CCNS(=O)(=[OH+])c1cccc(CN)c1: O, 8.815